Relaxed molecules: calculated positions (Å); atoms in no particular order

atom x y z
C1 -2.304 -2.089 -2.593
H2 -2.834 -2.415 -3.474
C3 1.767 1.191 3.034
C4 1.347 1.683 0.596
C5 0.483 0.559 0.303
C6 -0.065 0.372 -0.914
C7 1.923 1.968 1.775
H8 1.254 1.778 3.797
H9 -1.345 -0.244 -3.356
C10 -0.928 -0.723 -1.296
H11 2.555 2.843 1.852
F12 3.025 0.880 3.547
C13 -2.329 -2.764 -1.407
H14 1.233 0.254 2.890
H15 1.537 2.355 -0.234
H16 -2.851 -3.676 -1.169
H17 0.140 1.093 -1.698
H18 0.277 -0.158 1.088
C19 -1.502 -0.920 -2.529
S20 -1.382 -1.987 -0.211

Bonds of each atom but hydrogen, with their lengths:
C1: H2 1.079, C13 1.365, C19 1.419
C3: C7 1.488, H8 1.091, F12 1.394, H14 1.088
C4: C5 1.448, C7 1.343, H15 1.085
C5: C4 1.448, C6 1.348, H18 1.083
C6: C5 1.348, C10 1.446, H17 1.085
C7: C3 1.488, C4 1.343, H11 1.082
C10: C6 1.446, C19 1.374, S20 1.727
F12: C3 1.394
C13: C1 1.365, H16 1.077, S20 1.712
C19: C1 1.419, H9 1.080, C10 1.374
S20: C10 1.727, C13 1.712

Double bonds: C4=C7, C5=C6
Aromatic bonds: C1:C13, C1:C19, C10:C19, C10:S20, C13:S20

SMILES: FC/C=C\C=C\c1cccs1

Atoms in the order of the SMILES: F12, C3, C7, C4, C5, C6, C10, C19, C1, C13, S20


atom x y z
C1 0.273 0.369 -0.603
H2 0.788 2.814 1.444
C3 0.791 -1.036 -2.383
C4 -0.893 -0.814 1.938
H5 0.042 -1.320 2.178
C6 1.642 -2.281 -2.309
H7 -2.681 1.948 1.566
H8 0.033 -1.219 -3.145
F9 2.590 -2.177 -1.373
H10 -1.978 2.590 0.083
H11 -1.484 -1.487 1.318
C12 -2.161 1.674 0.647
F13 0.928 -3.372 -2.040
H14 0.132 2.182 2.949
H15 0.868 1.126 -1.140
N16 0.143 -0.797 -1.111
H17 -1.434 -0.634 2.868
F18 2.259 -2.482 -3.482
H19 -2.827 1.042 0.060
H20 1.435 -0.211 -2.704
C21 0.577 1.897 1.995
Si22 -0.570 0.779 1.039
H23 1.527 1.405 2.205

Bonds of each atom but hydrogen, with their lengths:
C1: H15 1.102, N16 1.278, Si22 1.891
C3: C6 1.510, H8 1.090, N16 1.447, H20 1.095
C4: H5 1.090, H11 1.089, H17 1.091, Si22 1.857
C6: C3 1.510, F9 1.336, F13 1.331, F18 1.341
F9: C6 1.336
C12: H7 1.091, H10 1.091, H19 1.090, Si22 1.867
F13: C6 1.331
N16: C1 1.278, C3 1.447
F18: C6 1.341
C21: H2 1.090, H14 1.091, Si22 1.865, H23 1.090
Si22: C1 1.891, C4 1.857, C12 1.867, C21 1.865

Double bond: C1=N16

SMILES: C[Si](C)(C)/C=N/CC(F)(F)F

Atoms in the order of the SMILES: C21, Si22, C12, C4, C1, N16, C3, C6, F18, F9, F13


atom x y z
H1 3.988 -0.923 -1.695
H2 -1.795 1.760 -0.140
C3 0.123 -0.140 0.531
C4 -0.415 0.833 1.282
O5 0.145 1.165 2.456
F6 -2.751 0.960 1.414
C7 0.347 -1.679 -1.474
H8 0.194 -2.612 -0.925
O9 -1.482 -0.184 -1.220
C10 2.951 -1.143 -1.630
H11 -0.094 -1.795 -2.461
C12 -0.438 -0.592 -0.746
H13 1.028 -0.612 0.889
C14 -1.668 1.600 0.922
F15 -1.612 2.812 1.558
H16 -0.294 1.950 2.801
C17 1.776 -1.399 -1.565

Bonds of each atom but hydrogen, with their lengths:
C3: C4 1.342, C12 1.466, H13 1.082
C4: C3 1.342, O5 1.342, C14 1.513
O5: C4 1.342, H16 0.963
F6: C14 1.351
C7: H8 1.093, H11 1.087, C12 1.526, C17 1.459
O9: C12 1.217
C10: H1 1.062, C17 1.204
C12: C3 1.466, C7 1.526, O9 1.217
C14: H2 1.081, C4 1.513, F6 1.351, F15 1.370
F15: C14 1.370
C17: C7 1.459, C10 1.204

Double bonds: C3=C4, O9=C12
Triple bond: C10#C17

SMILES: C#CCC(=O)/C=C(/O)C(F)F

Atoms in the order of the SMILES: C10, C17, C7, C12, O9, C3, C4, O5, C14, F15, F6


atom x y z
H1 -2.062 -0.438 -1.599
C2 0.571 0.747 1.901
H3 1.270 0.063 0.016
O4 -0.359 1.329 2.392
N5 0.019 -0.475 -2.093
H6 -1.706 -0.198 0.776
C7 0.507 -0.212 0.743
N8 -0.458 -0.715 -4.397
O9 1.833 0.869 2.361
N10 -0.298 -0.598 -3.282
C11 -0.849 -0.267 0.124
H12 1.789 1.481 3.108
H13 0.803 -1.191 1.133
C14 -1.063 -0.394 -1.185

Bonds of each atom but hydrogen, with their lengths:
C2: O4 1.202, C7 1.505, O9 1.349
O4: C2 1.202
N5: N10 1.237, C14 1.415
C7: C2 1.505, H3 1.089, C11 1.492, H13 1.095
N8: N10 1.132
O9: C2 1.349, H12 0.967
N10: N5 1.237, N8 1.132
C11: H6 1.079, C7 1.492, C14 1.332
C14: H1 1.082, N5 1.415, C11 1.332

Double bonds: C2=O4, N5=N10, N8=N10, C11=C14

SMILES: [N-]=[N+]=N/C=C\CC(=O)O

Atoms in the order of the SMILES: N8, N10, N5, C14, C11, C7, C2, O4, O9